**Conformers, computed (gas phase, atoms numbered as in the SMILES, hydrogens last, machine-learned potential, ±0.1 kcal/mol)**

CC(=O)N1CC[C@H]2C[C@H](/C=N\O)CCC[C@H]2[C@@H]1C(C)C

conformer	shape	energy above the lowest (kcal/mol)
1	C1-C2-N4-C5 0°; C8-C9-C10-N11 60°; C10-N11-O12-H33 178°; C16-C17-C18-C19 60°	0.00
2	C1-C2-N4-C5 -1°; C8-C9-C10-N11 159°; C10-N11-O12-H33 -178°; C16-C17-C18-C19 65°	1.05
3	C1-C2-N4-C5 -179°; C8-C9-C10-N11 80°; C10-N11-O12-H33 178°; C16-C17-C18-C19 -177°	1.10
4	C1-C2-N4-C5 0°; C8-C9-C10-N11 -57°; C10-N11-O12-H33 -179°; C16-C17-C18-C19 -174°	2.94
5	C1-C2-N4-C5 3°; C8-C9-C10-N11 61°; C10-N11-O12-H33 178°; C16-C17-C18-C19 -176°	3.62

COc1cc(F)c(S(C)(=O)=O)c(OCNC(C)=O)c1

conformer	shape	energy above the lowest (kcal/mol)
1	C1-O2-C3-C4 175°; C5-C7-S8-C9 68°; C7-C12-O13-C14 -105°; C12-O13-C14-N15 57°; O13-C14-N15-C16 -96°; hydrogen bond N15-H···O11 2.23 Å	0.00
2	C1-O2-C3-C4 -180°; C5-C7-S8-C9 -114°; C7-C12-O13-C14 101°; C12-O13-C14-N15 -148°; O13-C14-N15-C16 -90°; hydrogen bond N15-H···O11 2.23 Å	1.73
3	C1-O2-C3-C4 0°; C5-C7-S8-C9 -115°; C7-C12-O13-C14 100°; C12-O13-C14-N15 -148°; O13-C14-N15-C16 -94°; hydrogen bond N15-H···O11 2.22 Å	1.80
4	C1-O2-C3-C4 0°; C5-C7-S8-C9 -122°; C7-C12-O13-C14 124°; C12-O13-C14-N15 -114°; O13-C14-N15-C16 -82°; hydrogen bond N15-H···O11 2.21 Å	2.07
5	C1-O2-C3-C4 0°; C5-C7-S8-C9 -114°; C7-C12-O13-C14 -172°; C12-O13-C14-N15 176°; O13-C14-N15-C16 -75°	3.28

COc1ccc(/C=C\CO)cc1

conformer	shape	energy above the lowest (kcal/mol)
1	C1-O2-C3-C4 -1°; C5-C6-C7-C8 32°; C7-C8-C9-O10 -88°; C8-C9-O10-H22 -48°	0.00
2	C1-O2-C3-C4 -179°; C5-C6-C7-C8 -37°; C7-C8-C9-O10 -137°; C8-C9-O10-H22 61°	0.04
3	C1-O2-C3-C4 0°; C5-C6-C7-C8 -149°; C7-C8-C9-O10 -100°; C8-C9-O10-H22 34°	0.64
4	C1-O2-C3-C4 180°; C5-C6-C7-C8 -36°; C7-C8-C9-O10 97°; C8-C9-O10-H22 169°	0.71

C=C(C)[C@H]1C(=O)OC[C@H]1S

conformer	shape	energy above the lowest (kcal/mol)
1	C1-C2-C4-C5 -30°; C8-C9-S10-H20 63°	0.00
2	C1-C2-C4-C5 -13°; C8-C9-S10-H20 151°	0.90
3	C1-C2-C4-C5 135°; C8-C9-S10-H20 73°	0.91
4	C1-C2-C4-C5 128°; C8-C9-S10-H20 -176°	1.55
5	C1-C2-C4-C5 149°; C8-C9-S10-H20 49°	1.78

C=C(C)[C@H]1C(=O)OC[C@@H]1S

conformer	shape	energy above the lowest (kcal/mol)
1	C1-C2-C4-C5 122°; C8-C9-S10-H20 -62°	0.00
2	C1-C2-C4-C5 -113°; C8-C9-S10-H20 62°	0.57
3	C1-C2-C4-C5 -13°; C8-C9-S10-H20 62°	1.42
4	C1-C2-C4-C5 -14°; C8-C9-S10-H20 -172°	1.46
5	C1-C2-C4-C5 -106°; C8-C9-S10-H20 62°	1.50

CO[C@H](O/N=C(\F)c1nonc1C#N)OC(F)(F)CC(C)=O

conformer	shape	energy above the lowest (kcal/mol)
1	C1-O2-C3-O4 78°; O2-C3-O4-N5 -67°; C3-O4-N5-C6 -175°; N5-C6-C8-N9 173°; O2-C3-O15-C16 -165°	0.00
2	C1-O2-C3-O4 -177°; O2-C3-O4-N5 162°; C3-O4-N5-C6 169°; N5-C6-C8-N9 174°; O2-C3-O15-C16 -125°	0.28
3	C1-O2-C3-O4 -172°; O2-C3-O4-N5 76°; C3-O4-N5-C6 -173°; N5-C6-C8-N9 177°; O2-C3-O15-C16 -140°	1.70
4	C1-O2-C3-O4 -73°; O2-C3-O4-N5 -178°; C3-O4-N5-C6 -176°; N5-C6-C8-N9 -159°; O2-C3-O15-C16 -111°	2.73